**Electron affinities of radicals (computed, gas phase, 298.15 K, from a machine-learned potential, ±0.02 eV)**

radical: anion | electron affinity (eV)
C=CC(N=C=O)c1ccc([NH])cc1: C=CC(N=C=O)c1ccc([NH-])cc1 | 2.011